Electron affinities of radicals, calculated (isolated molecules, 298.15 K, machine-learned potential, ±3 kJ/mol)

| radical | anion | electron affinity (kJ/mol) |
| --- | --- | --- |
| [O]C(=O)CCC(=O)CC(O)c1ccccc1 | O=C([O-])CCC(=O)CC(O)c1ccccc1 | 385.5 |
| O=C(O)[CH]CC(=O)CC(O)c1ccccc1 | O=C(O)[CH-]CC(=O)CC(O)c1ccccc1 | 248.5 |
| O=C(O)C[CH]C(=O)CC(O)c1ccccc1 | O=C(O)C[CH-]C(=O)CC(O)c1ccccc1 | 291.2 |
| O=C(O)CCC(=O)[CH]C(O)c1ccccc1 | O=C(O)CCC(=O)[CH-]C(O)c1ccccc1 | 311.0 |
| [O]C(CC(=O)CCC(=O)O)c1ccccc1 | O=C(O)CCC(=O)CC([O-])c1ccccc1 | 304.2 |